Deprotonation enthalpies of COCC(=O)C=CCF (computed, gas phase, 298.15 K, ±2 kJ/mol)

ion formed,atom,deprotonation enthalpy (kJ/mol)
CO[CH-]C(=O)C=CCF,C,1481.9